## Conformers, calculated (gas phase, atoms numbered as in the SMILES, hydrogens last, machine-learned potential, ±0.1 kcal/mol)

### CC(=O)Oc1cocc1C(C)(C)C

conformer: shape | energy above the lowest (kcal/mol)
1: C1-C2-O4-C5 180°; C2-O4-C5-C6 0°; C8-C9-C10-C11 120° | 0.00
2: C1-C2-O4-C5 178°; C2-O4-C5-C6 81°; C8-C9-C10-C11 120° | 1.96

### CC(=O)Oc1cocc1C(C)=O

1: C1-C2-O4-C5 166°; C2-O4-C5-C6 121°; C8-C9-C10-C11 -9° | 0.00
2: C1-C2-O4-C5 180°; C2-O4-C5-C6 1°; C8-C9-C10-C11 180° | 0.10
3: C1-C2-O4-C5 -178°; C2-O4-C5-C6 1°; C8-C9-C10-C11 -179° | 0.14
4: C1-C2-O4-C5 -180°; C2-O4-C5-C6 1°; C8-C9-C10-C11 1° | 0.74

### CC(=O)Oc1cocc1C(C)C

1: C1-C2-O4-C5 180°; C2-O4-C5-C6 0°; C8-C9-C10-C11 111° | 0.00
2: C1-C2-O4-C5 -180°; C2-O4-C5-C6 -1°; C8-C9-C10-C11 -118° | 0.33
3: C1-C2-O4-C5 -179°; C2-O4-C5-C6 0°; C8-C9-C10-C11 118° | 0.65

### CC(=O)Oc1cocc1C=O

1: C1-C2-O4-C5 -180°; C2-O4-C5-C6 0°; C8-C9-C10-O11 0° | 0.00
2: C1-C2-O4-C5 167°; C2-O4-C5-C6 120°; C8-C9-C10-O11 176° | 0.02
3: C1-C2-O4-C5 -177°; C2-O4-C5-C6 122°; C8-C9-C10-O11 0° | 1.77
4: C1-C2-O4-C5 -6°; C2-O4-C5-C6 113°; C8-C9-C10-O11 -171° | 5.33
5: C1-C2-O4-C5 3°; C2-O4-C5-C6 -100°; C8-C9-C10-O11 4° | 6.54